Bonds broken and formed (computed, gas phase, 298.15 K, bond dissociation enthalpies in kcal/mol, machine-learned potential, ±0.6 kcal/mol):

CC(C)(C)CC=C=CC1CCC1 + hydrogen peroxide, OO → CC(C)(C)CO + OC=C=CC1CCC1; broken C-C in CC(C)(C)CC=C=CC1CCC1 79.4, O-O in hydrogen peroxide, OO 50.1; formed C-O in CC(C)(C)CO 94.9, C-O in OC=C=CC1CCC1 83.5; ΔH 129.5 - 178.4 = -48.9 kcal/mol

CC(C)(C)CC=C=COC(F)(F)F + hydrogen sulfide, S → FC(F)(F)OC=C=CCS + isobutane, CC(C)C; broken C-C in CC(C)(C)CC=C=COC(F)(F)F 74.1, S-H in hydrogen sulfide, S 90.9; formed C-S in FC(F)(F)OC=C=CCS 61.5, C-H in isobutane, CC(C)C 96.8; ΔH 165.0 - 158.3 = 6.7 kcal/mol

CC(C)(C)CC=C=Cc1cccs1 + ammonia, N → NC=C=Cc1cccs1 + neopentane, CC(C)(C)C; broken C-C in CC(C)(C)CC=C=Cc1cccs1 73.0, N-H in ammonia, N 107.2; formed C-N in NC=C=Cc1cccs1 70.2, C-H in neopentane, CC(C)(C)C 102.5; ΔH 180.2 - 172.7 = 7.5 kcal/mol